Heats of reaction (calculated, gas phase, 298.15 K, ±0.6 to 1.3 kcal/mol):

reaction,type,heat of reaction (kcal/mol),Gibbs energy of reaction (kcal/mol),log10 K
NC(=O)C1CCOC(Cl)C1 + hydrogen chloride (Cl) = NC(=O)C1CCOCC1 + chlorine (ClCl),reverse of the chlorination of a saturated carbon,34.8,33.9,-24.9
ammonia (N) + O=C(O)C1CCOCC1 = NC(=O)C1CCOCC1 + water (O),reverse of the hydrolysis of the C(=O)-N bond,-0.4,-1.1,0.8
CC1CCOCC1 + formamide (NC=O) = NC(=O)C1CCOCC1 + methane (C),reverse of the exchange of groups with methane,-9.5,-7.8,5.7
NC(=O)C1CCOCC1Cl + hydrogen chloride (Cl) = NC(=O)C1CCOCC1 + chlorine (ClCl),reverse of the chlorination of a saturated carbon,31.7,30.6,-22.4
CCc1ccc(Cl)cc1C1CC1 + hydrogen chloride (Cl) = CCc1ccccc1C1CC1 + chlorine (ClCl),reverse of the chlorination of the aromatic ring,29.8,29.4,-21.5
ClCCc1ccccc1C1CC1 + hydrogen chloride (Cl) = CCc1ccccc1C1CC1 + chlorine (ClCl),reverse of the chlorination of a saturated carbon,29.2,28.7,-21.1
CCCc1ccccc1CC = CCc1ccccc1C1CC1 + hydrogen ([H][H]),reverse of the opening of the three-membered ring with hydrogen,36.1,28.4,-20.8
ethane (CC) + Cc1ccccc1C1CC1 = CCc1ccccc1C1CC1 + methane (C),reverse of the exchange of groups with methane,-2.1,-1.0,0.7
CC(Cl)c1ccccc1C1CC1 + hydrogen chloride (Cl) = CCc1ccccc1C1CC1 + chlorine (ClCl),reverse of the chlorination of a saturated carbon,30.1,29.3,-21.5
CCc1ccc([N+](=O)[O-])cc1C1CC1 + water (O) = CCc1ccccc1C1CC1 + nitric acid (O[N+](=O)[O-]),reverse of the nitration of the aromatic ring with nitric acid,31.7,30.4,-22.3
CCc1cccc(Cl)c1C1CC1 + hydrogen chloride (Cl) = CCc1ccccc1C1CC1 + chlorine (ClCl),reverse of the chlorination of the aromatic ring,27.9,27.1,-19.9
CCc1ccccc1C(C)C = CCc1ccccc1C1CC1 + hydrogen ([H][H]),reverse of the opening of the three-membered ring with hydrogen,36.2,28.0,-20.5
NCC1CC(c2ccccc2[N+](=O)[O-])CO1 + water (O) = NCC1CC(c2ccccc2)CO1 + nitric acid (O[N+](=O)[O-]),reverse of the nitration of the aromatic ring with nitric acid,28.0,26.1,-19.1
NCC1CC(Cl)(c2ccccc2)CO1 + hydrogen chloride (Cl) = NCC1CC(c2ccccc2)CO1 + chlorine (ClCl),reverse of the chlorination of a saturated carbon,29.6,29.1,-21.3
NCC1CC(c2cccc([N+](=O)[O-])c2)CO1 + water (O) = NCC1CC(c2ccccc2)CO1 + nitric acid (O[N+](=O)[O-]),reverse of the nitration of the aromatic ring with nitric acid,31.0,29.2,-21.4
CC1CC(c2ccccc2)CO1 + methylamine (CN) = NCC1CC(c2ccccc2)CO1 + methane (C),reverse of the exchange of groups with methane,-5.4,-3.2,2.4
NCC1CC(c2cccc(Cl)c2)CO1 + hydrogen chloride (Cl) = NCC1CC(c2ccccc2)CO1 + chlorine (ClCl),reverse of the chlorination of the aromatic ring,29.8,29.2,-21.4
NCC1CC(c2ccc(Cl)cc2)CO1 + hydrogen chloride (Cl) = NCC1CC(c2ccccc2)CO1 + chlorine (ClCl),reverse of the chlorination of the aromatic ring,28.7,28.4,-20.8
NCC1CC(c2ccccc2)C(Cl)O1 + hydrogen chloride (Cl) = NCC1CC(c2ccccc2)CO1 + chlorine (ClCl),reverse of the chlorination of a saturated carbon,34.9,34.0,-24.9
Clc1cc2ccccc2cc1Cc1ccccc1 + hydrogen chloride (Cl) = c1ccc(Cc2ccc3ccccc3c2)cc1 + chlorine (ClCl),reverse of the chlorination of the aromatic ring,29.9,29.4,-21.6
Clc1c(Cc2ccccc2)ccc2ccccc12 + hydrogen chloride (Cl) = c1ccc(Cc2ccc3ccccc3c2)cc1 + chlorine (ClCl),reverse of the chlorination of the aromatic ring,29.2,28.5,-20.9
Cc1ccc2ccccc2c1 + toluene (Cc1ccccc1) = c1ccc(Cc2ccc3ccccc3c2)cc1 + methane (C),reverse of the exchange of groups with methane,-2.8,1.0,-0.7
O=[N+]([O-])c1ccc(Cc2ccc3ccccc3c2)cc1 + water (O) = c1ccc(Cc2ccc3ccccc3c2)cc1 + nitric acid (O[N+](=O)[O-]),reverse of the nitration of the aromatic ring with nitric acid,31.1,29.4,-21.5
O=[N+]([O-])c1cccc2ccc(Cc3ccccc3)cc12 + water (O) = c1ccc(Cc2ccc3ccccc3c2)cc1 + nitric acid (O[N+](=O)[O-]),reverse of the nitration of the aromatic ring with nitric acid,27.4,25.8,-18.9
ClC(c1ccccc1)c1ccc2ccccc2c1 + hydrogen chloride (Cl) = c1ccc(Cc2ccc3ccccc3c2)cc1 + chlorine (ClCl),reverse of the chlorination of a saturated carbon,28.2,27.5,-20.1
CC(C)(CO)CC(=O)O + methanol (CO) = COC(=O)CC(C)(C)CO + water (O),reverse of the hydrolysis of the C(=O)-O bond,-5.3,-4.0,2.9
methanol (CO) + COC(=O)CC(C)(C)C = COC(=O)CC(C)(C)CO + methane (C),reverse of the exchange of groups with methane,-8.3,-5.5,4.1
COC(=O)CC(C)(C)C=O + hydrogen ([H][H]) = COC(=O)CC(C)(C)CO,reverse of the loss of hydrogen from the alcohol,-19.5,-9.8,7.2
CCC(C)(C)CO + methyl formate (COC=O) = COC(=O)CC(C)(C)CO + methane (C),reverse of the exchange of groups with methane,-12.7,-9.6,7.0
COC(=O)CC(C)(CO)CCl + hydrogen chloride (Cl) = COC(=O)CC(C)(C)CO + chlorine (ClCl),reverse of the chlorination of a saturated carbon,26.7,26.6,-19.5
CC(C)(CO)CC(=O)OCCl + hydrogen chloride (Cl) = COC(=O)CC(C)(C)CO + chlorine (ClCl),reverse of the chlorination of a saturated carbon,26.1,25.6,-18.8
CCOc1nc([N+](=O)[O-])c(C=CC(=O)Nc2ccc3nsnc3c2)cc1O + water (O) = CCOc1ncc(C=CC(=O)Nc2ccc3nsnc3c2)cc1O + nitric acid (O[N+](=O)[O-]),reverse of the nitration of the aromatic ring with nitric acid,25.2,23.3,-17.1
CCOc1ncc(C(O)CC(=O)Nc2ccc3nsnc3c2)cc1O = CCOc1ncc(C=CC(=O)Nc2ccc3nsnc3c2)cc1O + water (O),reverse of the addition of water to the C=C bond,6.9,-4.9,3.6
CCOc1ncc(C(Cl)CC(=O)Nc2ccc3nsnc3c2)cc1O = CCOc1ncc(C=CC(=O)Nc2ccc3nsnc3c2)cc1O + hydrogen chloride (Cl),reverse of the addition of hydrogen chloride to the C=C bond,9.3,-1.9,1.4
CC(Cl)Oc1ncc(C=CC(=O)Nc2ccc3nsnc3c2)cc1O + hydrogen chloride (Cl) = CCOc1ncc(C=CC(=O)Nc2ccc3nsnc3c2)cc1O + chlorine (ClCl),reverse of the chlorination of a saturated carbon,28.5,27.5,-20.2
CCOc1ncc(CCC(=O)Nc2ccc3nsnc3c2)cc1O = CCOc1ncc(C=CC(=O)Nc2ccc3nsnc3c2)cc1O + hydrogen ([H][H]),reverse of the hydrogenation of the C=C bond,25.4,15.8,-11.5
O=C(C=Cc1cnc(OCCCl)c(O)c1)Nc1ccc2nsnc2c1 + hydrogen chloride (Cl) = CCOc1ncc(C=CC(=O)Nc2ccc3nsnc3c2)cc1O + chlorine (ClCl),reverse of the chlorination of a saturated carbon,26.2,25.1,-18.4
C=CC(=O)Nc1ccc2nsnc2c1 + CCOc1ncc(C)cc1O = CCOc1ncc(C=CC(=O)Nc2ccc3nsnc3c2)cc1O + methane (C),reverse of the exchange of groups with methane,-8.7,-4.7,3.4
CCOc1ncc(CC(O)C(=O)Nc2ccc3nsnc3c2)cc1O = CCOc1ncc(C=CC(=O)Nc2ccc3nsnc3c2)cc1O + water (O),reverse of the addition of water to the C=C bond,8.2,-3.4,2.5